## Electron affinities of radicals (computed, gas phase, 298.15 K, machine-learned potential, ±0.5 kcal/mol)

radical	anion	electron affinity (kcal/mol)
[NH]C1C2CCCC12	[NH-]C1C2CCCC12	15.3
[NH]c1ccc(C2C3CCCC32)cc1	[NH-]c1ccc(C2C3CCCC32)cc1	35.1
[O]C(=O)C1C2CCCC21	O=C([O-])C1C2CCCC21	77.1
O=C(O)[C]1C2CCCC12	O=C(O)[C-]1C2CCCC12	41.8
O=C[C]1C2CCCC12	O=C[C-]1C2CCCC12	41.5